Molecules in contact, calculated (isolated molecules, best geometry found, against the relaxed molecules far apart, ±0.4 kJ/mol)

{"pair": "CO[C@@H]1CO1 with uracil (O=c1cc[nH]c(=O)[nH]1)", "energy_gained_on_contact_kj_per_mol": 44.3, "closest_contact": "O···H 1.83 Å"}
{"pair": "N=C=NCS with formaldehyde (C=O)", "energy_gained_on_contact_kj_per_mol": 26.9, "closest_contact": "H···O 2.29 Å"}
{"pair": "acetylene (C#C) with acetylene (C#C)", "energy_gained_on_contact_kj_per_mol": 6.2, "closest_contact": "C···H 2.72 Å"}
{"pair": "Nc1ccc[nH]1 with chloroform (ClC(Cl)Cl)", "energy_gained_on_contact_kj_per_mol": 30.9, "closest_contact": "C···H 2.49 Å"}